# Conformers (calculated, isolated molecules, atoms numbered as in the SMILES, hydrogens last, ±0.1 kcal/mol)

## CC#C/C=N\OC(C)=O

conformer,shape,energy above the lowest (kcal/mol)
1,C4-N5-O6-C7 -180°; N5-O6-C7-C8 0°,0.00
2,C4-N5-O6-C7 -179°; N5-O6-C7-C8 0°,0.01
3,C4-N5-O6-C7 180°; N5-O6-C7-C8 180°,0.27
4,C4-N5-O6-C7 180°; N5-O6-C7-C8 -180°,0.28

## C#CCOC(=O)COC

conformer,shape,energy above the lowest (kcal/mol)
1,C2-C3-O4-C5 81°; C3-O4-C5-O6 3°; O4-C5-C7-O8 -176°; C5-C7-O8-C9 -75°,0.00
2,C2-C3-O4-C5 179°; C3-O4-C5-O6 0°; O4-C5-C7-O8 -179°; C5-C7-O8-C9 -75°,0.04
3,C2-C3-O4-C5 81°; C3-O4-C5-O6 3°; O4-C5-C7-O8 -178°; C5-C7-O8-C9 73°,0.18
4,C2-C3-O4-C5 82°; C3-O4-C5-O6 3°; O4-C5-C7-O8 17°; C5-C7-O8-C9 73°,0.74
5,C2-C3-O4-C5 177°; C3-O4-C5-O6 0°; O4-C5-C7-O8 11°; C5-C7-O8-C9 75°,0.89

## CC(C)CC(=O)N=[N+]=[N-]

conformer,shape,energy above the lowest (kcal/mol)
1,C1-C2-C4-C5 67°; C2-C4-C5-O6 17°; C4-C5-N7-N8 -178°,0.00
2,C1-C2-C4-C5 179°; C2-C4-C5-O6 117°; C4-C5-N7-N8 179°,0.19
3,C1-C2-C4-C5 -67°; C2-C4-C5-O6 79°; C4-C5-N7-N8 177°,1.22
4,C1-C2-C4-C5 -63°; C2-C4-C5-O6 -1°; C4-C5-N7-N8 180°,1.23